## Vibrations, computed (isolated molecules, harmonic)

### C1CC[C@@H]2CNCC[C@H]2COC1, C10H19NO

Harmonic vibrations (cm^-1): 88, 104, 177, 196, 204, 271, 279, 309, 354, 365, 384, 432, 461, 486, 538, 544, 652, 763, 790, 818, 828, 864, 894, 907, 942, 952, 973, 987, 994, 1040, 1061, 1087, 1102, 1117, 1139, 1141, 1165, 1175, 1191, 1201, 1220, 1253, 1264, 1279, 1290, 1297, 1312, 1323, 1335, 1343, 1357, 1381, 1387, 1393, 1401, 1410, 1413, 1423, 1430, 1484, 1487, 1489, 1489, 1492, 1504, 1510, 1512, 1529, 2910, 2923, 2978, 2988, 3005, 3011, 3021, 3030, 3034, 3046, 3055, 3062, 3068, 3070, 3078, 3080, 3086, 3090, 3536
Zero-point energy: 180.2 kcal/mol
Entropy at 298.15 K (vibrations below 60 cm^-1 counted as 60): 419.2 J/(mol K)
Rotational constants (GHz): 1.720, 0.678, 0.538

### C1CC[C@@H]2CNCC[C@@H]3CCCCO[C@@H]3[C@H]2NC1, C15H28N2O

Harmonic vibrations (cm^-1): 50, 64, 83, 101, 113, 141, 176, 214, 247, 280, 282, 297, 302, 321, 342, 360, 380, 395, 408, 427, 440, 476, 512, 516, 551, 610, 656, 668, 730, 753, 770, 817, 829, 834, 863, 866, 878, 895, 905, 934, 941, 956, 974, 976, 994, 999, 1027, 1046, 1067, 1075, 1087, 1098, 1115, 1118, 1132, 1136, 1157, 1167, 1185, 1190, 1203, 1217, 1221, 1235, 1240, 1252, 1272, 1276, 1291, 1299, 1302, 1305, 1320, 1323, 1332, 1340, 1364, 1370, 1375, 1378, 1383, 1388, 1396, 1398, 1403, 1406, 1407, 1412, 1417, 1425, 1436, 1480, 1481, 1488, 1498, 1498, 1499, 1502, 1505, 1507, 1511, 1513, 1517, 1518, 2948, 2960, 2966, 2979, 2993, 3002, 3019, 3024, 3024, 3024, 3026, 3035, 3037, 3044, 3046, 3047, 3053, 3057, 3058, 3067, 3073, 3075, 3082, 3086, 3097, 3111, 3531, 3562
Zero-point energy: 268.6 kcal/mol
Entropy at 298.15 K (vibrations below 60 cm^-1 counted as 60): 527.9 J/(mol K)
Rotational constants (GHz): 0.613, 0.339, 0.248

### C1CC[C@@H]2CNCC[C@@H]3CCCCO[C@H]3[C@@H]2NC1, C15H28N2O

Harmonic vibrations (cm^-1): 51, 84, 95, 107, 151, 163, 201, 217, 244, 260, 269, 282, 304, 308, 328, 341, 375, 388, 417, 431, 458, 491, 503, 514, 520, 583, 614, 623, 651, 767, 784, 812, 820, 837, 869, 878, 881, 886, 908, 922, 932, 950, 974, 982, 995, 1012, 1036, 1047, 1050, 1062, 1080, 1097, 1108, 1125, 1140, 1152, 1156, 1162, 1180, 1190, 1195, 1210, 1219, 1232, 1241, 1248, 1267, 1287, 1289, 1303, 1311, 1319, 1322, 1333, 1340, 1350, 1368, 1374, 1375, 1384, 1384, 1396, 1398, 1399, 1403, 1406, 1410, 1413, 1420, 1427, 1432, 1476, 1480, 1484, 1486, 1491, 1495, 1497, 1502, 1504, 1511, 1513, 1514, 1536, 2937, 2942, 3002, 3006, 3008, 3010, 3017, 3018, 3022, 3024, 3025, 3027, 3027, 3035, 3052, 3064, 3065, 3067, 3068, 3069, 3069, 3071, 3072, 3076, 3080, 3085, 3529, 3548
Zero-point energy: 268.4 kcal/mol
Entropy at 298.15 K (vibrations below 60 cm^-1 counted as 60): 522.9 J/(mol K)
Rotational constants (GHz): 0.613, 0.328, 0.247

### C1CC[C@@H]2CNCC[C@@H]3CCCCO[C@H]3[C@H]2NC1, C15H28N2O

Harmonic vibrations (cm^-1): 58, 67, 89, 119, 162, 176, 187, 203, 226, 240, 285, 294, 301, 313, 334, 340, 365, 388, 410, 430, 472, 486, 505, 521, 555, 567, 620, 652, 739, 746, 794, 815, 824, 831, 839, 847, 862, 894, 907, 919, 944, 964, 971, 976, 987, 1018, 1022, 1040, 1051, 1063, 1086, 1100, 1115, 1120, 1124, 1138, 1154, 1161, 1172, 1177, 1196, 1209, 1218, 1235, 1242, 1244, 1256, 1282, 1283, 1294, 1309, 1318, 1322, 1329, 1336, 1345, 1368, 1372, 1374, 1379, 1384, 1386, 1388, 1393, 1394, 1396, 1407, 1409, 1416, 1423, 1431, 1480, 1484, 1486, 1489, 1491, 1492, 1498, 1500, 1502, 1509, 1514, 1515, 1518, 2932, 2997, 3002, 3002, 3013, 3014, 3017, 3022, 3023, 3025, 3028, 3035, 3036, 3044, 3053, 3055, 3059, 3065, 3065, 3067, 3068, 3074, 3075, 3078, 3089, 3099, 3548, 3567
Zero-point energy: 268.4 kcal/mol
Entropy at 298.15 K (vibrations below 60 cm^-1 counted as 60): 524.0 J/(mol K)
Rotational constants (GHz): 0.572, 0.371, 0.252